# Conformers of NN[C@@H]1CCCC[C@](O)(C(=O)O)C1, calculated (isolated molecules, atoms numbered as in the SMILES, hydrogens last, ±0.4 kJ/mol)

conformer  shape                                                                                                                                relative energy (kJ/mol)
1          H14-N1-N2-C3 81°; N1-N2-C3-C4 -170°; C7-C8-O9-H26 -148°; C7-C8-C10-O11 133°; C8-C10-O12-H27 -178°; hydrogen bond O9-H···O11 2.13 Å   0.0
2          H14-N1-N2-C3 -89°; N1-N2-C3-C4 -164°; C7-C8-O9-H26 -120°; C7-C8-C10-O11 121°; C8-C10-O12-H27 -180°; hydrogen bond O9-H···O11 2.01 Å  2.1
3          H14-N1-N2-C3 -85°; N1-N2-C3-C4 -64°; C7-C8-O9-H26 -129°; C7-C8-C10-O11 124°; C8-C10-O12-H27 -179°; hydrogen bond O9-H···O11 2.03 Å   4.8
4          H14-N1-N2-C3 -150°; N1-N2-C3-C4 -61°; C7-C8-O9-H26 -124°; C7-C8-C10-O11 123°; C8-C10-O12-H27 -179°; hydrogen bond O9-H···O11 2.02 Å  6.2
5          H14-N1-N2-C3 -85°; N1-N2-C3-C4 65°; C7-C8-O9-H26 -119°; C7-C8-C10-O11 120°; C8-C10-O12-H27 179°; hydrogen bond O9-H···O11 2.01 Å     8.8